# Geometry (calculated, gas phase, Å, at the energy minimum)

21
C6H5F3N6O
F 3.4608 1.3127 -0.9583
H -1.4265 2.8428 -0.9389
C -1.6493 0.7362 -0.2907
N -2.8025 2.3951 0.6285
N -0.6578 -1.9927 0.4778
N -0.0281 -1.0820 -0.2800
F 1.7382 1.4504 0.3282
F 3.4180 0.2512 0.9131
H -1.3885 -0.7634 -1.7942
H -2.5601 -0.6468 1.0341
N -2.4809 0.2933 0.6778
C -0.7912 -0.1635 -1.1091
H -0.0843 0.4231 -1.6891
O 2.1725 -0.4105 -0.8123
C 2.6964 0.6483 -0.1229
C 1.4784 -2.2078 0.7926
C 1.3042 -1.1893 -0.1050
N -3.1633 1.3014 1.2346
C -1.8692 2.0886 -0.3143
N 0.2488 -2.6699 1.1296
H 2.3841 -2.6172 1.1984

Structure: FC(F)(F)Oc1cnnn1Cc1cnn[nH]1